Conformers (calculated, isolated molecules, atoms numbered as in the SMILES, hydrogens last, ±0.1 kcal/mol)

C[S@](=O)COCOCCCO:

conformer: shape | ΔE (kcal/mol)
1: C1-S2-C4-O5 57°; S2-C4-O5-C6 90°; C4-O5-C6-O7 72°; O5-C6-O7-C8 69°; C6-O7-C8-C9 -172°; hydrogen bond O11-H···O7 1.99 Å | 0.00
2: C1-S2-C4-O5 46°; S2-C4-O5-C6 88°; C4-O5-C6-O7 -92°; O5-C6-O7-C8 -74°; C6-O7-C8-C9 -178°; hydrogen bond O11-H···O3 1.93 Å | 0.93
3: C1-S2-C4-O5 57°; S2-C4-O5-C6 91°; C4-O5-C6-O7 72°; O5-C6-O7-C8 70°; C6-O7-C8-C9 -179° | 1.91
4: C1-S2-C4-O5 -70°; S2-C4-O5-C6 167°; C4-O5-C6-O7 -76°; O5-C6-O7-C8 -75°; C6-O7-C8-C9 169°; hydrogen bond O11-H···O7 1.98 Å | 2.10
5: C1-S2-C4-O5 -65°; S2-C4-O5-C6 -98°; C4-O5-C6-O7 63°; O5-C6-O7-C8 72°; C6-O7-C8-C9 -175° | 2.60

C[S@](=O)COCOCF:

1: C1-S2-C4-O5 55°; S2-C4-O5-C6 121°; C4-O5-C6-O7 -61°; O5-C6-O7-C8 -73°; C6-O7-C8-F9 -75° | 0.00
2: C1-S2-C4-O5 178°; S2-C4-O5-C6 -90°; C4-O5-C6-O7 -73°; O5-C6-O7-C8 -71°; C6-O7-C8-F9 -73° | 1.01
3: C1-S2-C4-O5 -67°; S2-C4-O5-C6 -88°; C4-O5-C6-O7 -72°; O5-C6-O7-C8 -72°; C6-O7-C8-F9 -72° | 1.14
4: C1-S2-C4-O5 179°; S2-C4-O5-C6 -124°; C4-O5-C6-O7 60°; O5-C6-O7-C8 72°; C6-O7-C8-F9 77° | 1.14
5: C1-S2-C4-O5 177°; S2-C4-O5-C6 -92°; C4-O5-C6-O7 -68°; O5-C6-O7-C8 -58°; C6-O7-C8-F9 90° | 1.18

C[S@](=O)COCOCc1ccc(C(F)(F)F)cc1:

1: C1-S2-C4-O5 57°; S2-C4-O5-C6 92°; C4-O5-C6-O7 70°; O5-C6-O7-C8 60°; C6-O7-C8-C9 -91° | 0.00
2: C1-S2-C4-O5 178°; S2-C4-O5-C6 -94°; C4-O5-C6-O7 -69°; O5-C6-O7-C8 -59°; C6-O7-C8-C9 90° | 0.64
3: C1-S2-C4-O5 -68°; S2-C4-O5-C6 -87°; C4-O5-C6-O7 -69°; O5-C6-O7-C8 -67°; C6-O7-C8-C9 -68° | 1.08
4: C1-S2-C4-O5 179°; S2-C4-O5-C6 -90°; C4-O5-C6-O7 -72°; O5-C6-O7-C8 -67°; C6-O7-C8-C9 -69° | 1.11
5: C1-S2-C4-O5 178°; S2-C4-O5-C6 -91°; C4-O5-C6-O7 -70°; O5-C6-O7-C8 -67°; C6-O7-C8-C9 -177° | 1.28

CSCOCOCCC(C)=O:

1: C1-S2-C3-O4 -66°; S2-C3-O4-C5 -73°; C3-O4-C5-O6 -66°; O4-C5-O6-C7 -67°; C5-O6-C7-C8 -172° | 0.00
2: C1-S2-C3-O4 -63°; S2-C3-O4-C5 -174°; C3-O4-C5-O6 70°; O4-C5-O6-C7 81°; C5-O6-C7-C8 -67° | 0.32
3: C1-S2-C3-O4 -65°; S2-C3-O4-C5 -170°; C3-O4-C5-O6 68°; O4-C5-O6-C7 68°; C5-O6-C7-C8 -92° | 2.10
4: C1-S2-C3-O4 -63°; S2-C3-O4-C5 -72°; C3-O4-C5-O6 -180°; O4-C5-O6-C7 68°; C5-O6-C7-C8 171° | 2.68
5: C1-S2-C3-O4 -82°; S2-C3-O4-C5 166°; C3-O4-C5-O6 166°; O4-C5-O6-C7 77°; C5-O6-C7-C8 -81° | 3.03

CSCOCOCc1ccc(Cl)cc1:

1: C1-S2-C3-O4 -67°; S2-C3-O4-C5 -74°; C3-O4-C5-O6 -66°; O4-C5-O6-C7 -63°; C5-O6-C7-C8 92° | 0.00
2: C1-S2-C3-O4 98°; S2-C3-O4-C5 -91°; C3-O4-C5-O6 70°; O4-C5-O6-C7 63°; C5-O6-C7-C8 -175° | 1.15
3: C1-S2-C3-O4 66°; S2-C3-O4-C5 -176°; C3-O4-C5-O6 -66°; O4-C5-O6-C7 -66°; C5-O6-C7-C8 180° | 2.15
4: C1-S2-C3-O4 -67°; S2-C3-O4-C5 -81°; C3-O4-C5-O6 156°; O4-C5-O6-C7 -78°; C5-O6-C7-C8 -79° | 2.23
5: C1-S2-C3-O4 -69°; S2-C3-O4-C5 167°; C3-O4-C5-O6 -69°; O4-C5-O6-C7 -69°; C5-O6-C7-C8 166° | 2.41

CSCOCOCc1ccc(N)cc1:

1: C1-S2-C3-O4 65°; S2-C3-O4-C5 74°; C3-O4-C5-O6 65°; O4-C5-O6-C7 65°; C5-O6-C7-C8 64° | 0.00
2: C1-S2-C3-O4 96°; S2-C3-O4-C5 -89°; C3-O4-C5-O6 73°; O4-C5-O6-C7 65°; C5-O6-C7-C8 -176° | 1.60
3: C1-S2-C3-O4 -66°; S2-C3-O4-C5 174°; C3-O4-C5-O6 64°; O4-C5-O6-C7 62°; C5-O6-C7-C8 63° | 1.70
4: C1-S2-C3-O4 -69°; S2-C3-O4-C5 -169°; C3-O4-C5-O6 -67°; O4-C5-O6-C7 -68°; C5-O6-C7-C8 93° | 1.75
5: C1-S2-C3-O4 68°; S2-C3-O4-C5 -177°; C3-O4-C5-O6 66°; O4-C5-O6-C7 62°; C5-O6-C7-C8 61° | 2.04